# Bond strengths, calculated (isolated molecules, 298.15 K, some bonds left out, ±0.5 kcal/mol)

## Nc1ccc2nc(F)[nH]c2c1

bond: radicals formed | bond dissociation enthalpy (kcal/mol)
- C-F: Nc1ccc2n[c][nH]c2c1 + fluorine atom ([F]) | 129.8
- C-H: Nc1c[c]c2nc(F)[nH]c2c1 + hydrogen atom ([H]) | 114.6
- C-H: Nc1[c]c2[nH]c(F)nc2cc1 + hydrogen atom ([H]) | 114.5
- C-H: Nc1[c]cc2nc(F)[nH]c2c1 + hydrogen atom ([H]) | 113.6
- C-N: amino radical ([NH2]) + Fc1nc2cc[c]cc2[nH]1 | 103.4
- N-H: [NH]c1ccc2nc(F)[nH]c2c1 + hydrogen atom ([H]) | 88.7
- N-H: Nc1ccc2c(c1)[N]C(F)=N2 + hydrogen atom ([H]) | 85.9

## COc1ccc(C(Br)Cc2ccccc2)cc1

- C-H: COc1c[c]c(C(Br)Cc2ccccc2)cc1 + hydrogen atom ([H]) | 112.9
- C-H: COc1ccc(C(Br)Cc2cc[c]cc2)cc1 + hydrogen atom ([H]) | 112.9
- C-H: COc1[c]cc(C(Br)Cc2ccccc2)cc1 + hydrogen atom ([H]) | 112.8
- C-H: COc1ccc(C(Br)Cc2c[c]ccc2)cc1 + hydrogen atom ([H]) | 112.6
- C-H: COc1ccc(C(Br)Cc2[c]cccc2)cc1 + hydrogen atom ([H]) | 112.6
- C-C: COc1cc[c]cc1 + Br[CH]Cc1ccccc1 | 104.0
- C-O: methoxy radical (C[O]) + BrC(Cc1ccccc1)c1cc[c]cc1 | 102.3
- C-C: [CH2]C(Br)c1ccc(OC)cc1 + phenyl radical ([c]1ccccc1) | 101.8
- C-H: [CH2]Oc1ccc(C(Br)Cc2ccccc2)cc1 + hydrogen atom ([H]) | 97.7
- C-H: COc1ccc([C](Br)Cc2ccccc2)cc1 + hydrogen atom ([H]) | 88.9
- C-H: COc1ccc(C(Br)[CH]c2ccccc2)cc1 + hydrogen atom ([H]) | 88.0
- C-C: COc1ccc([CH]Br)cc1 + benzyl radical ([CH2]c1ccccc1) | 67.2
- C-O: methyl radical ([CH3]) + [O]c1ccc(C(Br)Cc2ccccc2)cc1 | 64.8
- C-Br: COc1ccc([CH]Cc2ccccc2)cc1 + bromine atom ([Br]) | 60.5

## COC(CCc1ccccc1)OC

- C-H: COC(CCc1cc[c]cc1)OC + hydrogen atom ([H]) | 112.7
- C-H: COC(CCc1[c]cccc1)OC + hydrogen atom ([H]) | 112.4
- C-H: COC(CCc1c[c]ccc1)OC + hydrogen atom ([H]) | 112.3
- C-C: [CH2]CC(OC)OC + phenyl radical ([c]1ccccc1) | 102.8
- C-H: COC([CH]Cc1ccccc1)OC + hydrogen atom ([H]) | 100.1
- C-H: [CH2]OC(CCc1ccccc1)OC + hydrogen atom ([H]) | 96.4
- C-H: CO[C](CCc1ccccc1)OC + hydrogen atom ([H]) | 96.2
- C-H: COC(C[CH]c1ccccc1)OC + hydrogen atom ([H]) | 90.6
- C-C: CO[CH]OC + [CH2]Cc1ccccc1 | 89.7
- C-O: methoxy radical (C[O]) + CO[CH]CCc1ccccc1 | 88.7
- C-O: methyl radical ([CH3]) + COC([O])CCc1ccccc1 | 81.5
- C-C: [CH2]C(OC)OC + benzyl radical ([CH2]c1ccccc1) | 79.0

## N#CC(N)(Br)CCCO

- C-C: [C]#N + N[C](Br)CCCO | 108.3
- O-H: N#CC(N)(Br)CCC[O] + hydrogen atom ([H]) | 105.1
- N-H: N#CC([NH])(Br)CCCO + hydrogen atom ([H]) | 102.7
- C-H: N#CC(N)(Br)C[CH]CO + hydrogen atom ([H]) | 97.5
- C-H: N#CC(N)(Br)CC[CH]O + hydrogen atom ([H]) | 95.9
- C-O: [CH2]CCC(N)(Br)C#N + hydroxyl radical ([OH]) | 94.4
- C-C: [CH2]CC(N)(Br)C#N + [CH2]O | 86.5
- C-C: N#C[C](N)Br + [CH2]CCO | 79.5
- C-N: N#C[C](Br)CCCO + amino radical ([NH2]) | 78.9
- C-Br: N#C[C](N)CCCO + bromine atom ([Br]) | 53.0